# Computed reaction energies (isolated molecules, 298.15 K, ±3 kJ/mol)

reaction,ΔH (kJ/mol),ΔG (kJ/mol)
CC(C)c1ncc(C(C)(C)C)cn1 + C ⇌ CC + CCc1ncc(C(C)(C)C)cn1,18,12
CC(C)c1ncc(C(C)(C)C)cn1 + ClCl ⇌ CC(CCl)c1ncc(C(C)(C)C)cn1 + Cl,-122,-118
CC(C)c1ncc(C(C)(C)C)cn1 + ClCl ⇌ CC(C)c1ncc(C(C)(C)C)c(Cl)n1 + Cl,-120,-116
CC(C)c1ncc(C(C)(C)C)cn1 + O[N+](=O)[O-] ⇌ CC(C)c1ncc(C(C)(C)C)c([N+](=O)[O-])n1 + O,-102,-95